**Reaction energies, computed (gas phase, 298.15 K, ±3 kJ/mol)**

| reaction | type | ΔH (kJ/mol) | ΔG (kJ/mol) |
| --- | --- | --- | --- |
| N#Cc1ccc2c(Br)c[nH]c2c1 + water, O = NC(=O)c1ccc2c(Br)c[nH]c2c1 | addition of water to the C≡N bond | -74.5 | -26.8 |
| N#Cc1ccc2c(Br)c[nH]c2c1 + nitric acid, O[N+](=O)[O-] = N#Cc1cc([N+](=O)[O-])c2c(Br)c[nH]c2c1 + water, O | nitration of the aromatic ring with nitric acid | -89.5 | -84.5 |
| N#Cc1ccc2c(Br)c[nH]c2c1 + chlorine, ClCl = N#Cc1cc2[nH]cc(Br)c2cc1Cl + hydrogen chloride, Cl | chlorination of the aromatic ring | -111.5 | -109.3 |
| N#Cc1ccc2c(Br)c[nH]c2c1 + methane, C = hydrogen cyanide, C#N + Cc1ccc2c(Br)c[nH]c2c1 | exchange of groups with methane | 40.4 | 35.9 |
| N#Cc1ccc2c(C(=O)O)c[nH]c2c1 + methane, C = Cc1c[nH]c2cc(C#N)ccc12 + formic acid, O=CO | exchange of groups with methane | 48.1 | 37.7 |
| N#Cc1ccc2c(C(=O)O)c[nH]c2c1 + nitric acid, O[N+](=O)[O-] = N#Cc1ccc2c(C(=O)O)c([N+](=O)[O-])[nH]c2c1 + water, O | nitration of the aromatic ring with nitric acid | -87.1 | -78.6 |
| N#Cc1ccc2c(C(=O)O)c[nH]c2c1 + methylamine, CN = CNC(=O)c1c[nH]c2cc(C#N)ccc12 + water, O | condensation of the acid with methylamine | -19.1 | -16.3 |
| N#Cc1ccc2c(C(=O)O)c[nH]c2c1 + methane, C = hydrogen cyanide, C#N + Cc1ccc2c(C(=O)O)c[nH]c2c1 | exchange of groups with methane | 39.9 | 35.6 |